**Calculated geometry (gas phase, Å, at the energy minimum)**

16
C5H7BrO3
O 0.319 2.054 0.063
H -1.046 0.655 -1.179
H -1.402 -0.933 -1.828
C 0.863 -0.197 0.742
C -2.192 -0.593 0.090
C 0.247 -0.920 -0.447
C -1.097 -0.403 -0.922
H 0.163 -0.276 1.576
Br 1.502 -0.860 -1.950
H -3.176 -0.190 -0.207
H 2.429 2.577 0.708
H 1.792 -0.683 1.026
C 1.120 1.267 0.502
H 0.173 -1.975 -0.201
O -2.054 -1.150 1.154
O 2.361 1.627 0.871
SMILES: O=CC[C@@H](Br)CC(=O)O